Computed bond strengths (gas phase, 298.15 K, machine-learned potential, ±0.02 eV)

**C=CCC1=CC(Cl)C1**

bond,radicals formed,bond dissociation enthalpy (eV)
C-Cl,C=CCC1=C[CH]C1 + [Cl],3.360
C-H,C=C[CH]C1=CC(Cl)C1 + [H],3.360
C-C,[CH]=C + [CH2]C1=CC(Cl)C1,3.723
C-C,[CH2]C=C + ClC1C=[C]C1,3.913
C-H,C=CCC1=C[C](Cl)C1 + [H],3.957
C-H,C=CCC1=CC(Cl)[CH]1 + [H],3.983
C-H,C=[C]CC1=CC(Cl)C1 + [H],4.695
C-H,[CH]=CCC1=CC(Cl)C1 + [H],4.826
C-H,C=CCC1=[C]C(Cl)C1 + [H],4.926

**C=CCNCCN**

bond,radicals formed,bond dissociation enthalpy (eV)
C-N,[CH2]C=C + [NH]CCN,2.913
C-C,[CH2]NCC=C + [CH2]N,3.269
C-H,C=C[CH]NCCN + [H],3.306
C-N,C=CC[NH] + [CH2]CN,3.638
C-N,[CH2]CNCC=C + [NH2],3.733
C-H,C=CCNC[CH]N + [H],3.924
C-C,[CH]=C + [CH2]NCCN,3.973
C-H,C=CCN[CH]CN + [H],3.985
N-H,C=CC[N]CCN + [H],4.073
N-H,C=CCNCC[NH] + [H],4.301
C-H,C=[C]CNCCN + [H],4.702
C-H,[CH]=CCNCCN + [H],4.824

**COC1(N)CCNC1**

bond,radicals formed,bond dissociation enthalpy (eV)
C-O,[CH3] + NC1([O])CCNC1,3.463
C-O,C[O] + N[C]1CCNC1,3.699
C-N,CO[C]1CCNC1 + [NH2],3.864
C-H,COC1(N)[CH]NCC1 + [H],3.933
C-H,COC1(N)C[CH]NC1 + [H],3.978
N-H,COC1(N)CC[N]C1 + [H],4.043
C-H,[CH2]OC1(N)CCNC1 + [H],4.157
C-H,COC1(N)[CH]CNC1 + [H],4.318
N-H,COC1([NH])CCNC1 + [H],4.385

**C=C(C)C1(C)OCCO1**

bond,radicals formed,bond dissociation enthalpy (eV)
C-C,C=C(C)[C]1OCCO1 + [CH3],3.284
C-H,[CH2]C(=C)C1(C)OCCO1 + [H],3.835
C-C,C=[C]C + C[C]1OCCO1,4.074
C-H,C=C(C)C1(C)O[CH]CO1 + [H],4.128
C-C,C=[C]C1(C)OCCO1 + [CH3],4.381
C-H,[CH2]C1(C(=C)C)OCCO1 + [H],4.517
C-H,[CH]=C(C)C1(C)OCCO1 + [H],4.845

**C#CC1CCN(OC)C1**

bond,radicals formed,bond dissociation enthalpy (eV)
N-O,C#CC1CC[N]C1 + C[O],2.257
C-O,C#CC1CCN([O])C1 + [CH3],2.304
C-H,C#C[C]1CCN(OC)C1 + [H],3.759
C-H,C#CC1C[CH]N(OC)C1 + [H],4.076
C-H,C#CC1[CH]N(OC)CC1 + [H],4.106
C-H,C#CC1CCN(O[CH2])C1 + [H],4.179
C-H,C#CC1[CH]CN(OC)C1 + [H],4.289
C-C,[C]#C + CON1C[CH]CC1,5.336
C-H,[C]#CC1CCN(OC)C1 + [H],5.764

**C=Cc1cc(N)[nH]n1**

bond,radicals formed,bond dissociation enthalpy (eV)
N-H,C=Cc1cc([NH])[nH]n1 + [H],3.658
N-H,C=CC1=N[N]C(N)=C1 + [H],3.825
C-H,C=[C]c1cc(N)[nH]n1 + [H],4.657
C-N,C=Cc1c[c][nH]n1 + [NH2],4.717
C-H,[CH]=Cc1cc(N)[nH]n1 + [H],4.831
C-H,C=Cc1[c]c(N)[nH]n1 + [H],5.222
C-C,[CH]=C + Nc1c[c]n[nH]1,5.274

**CC(=O)OCSCCN**

bond,radicals formed,bond dissociation enthalpy (eV)
C-S,[CH2]OC(C)=O + NCC[S],3.166
C-S,CC(=O)OC[S] + [CH2]CN,3.259
C-C,[CH2]SCOC(C)=O + [CH2]N,3.343
C-O,CC([O])=O + [CH2]SCCN,3.526
C-N,[CH2]CSCOC(C)=O + [NH2],3.754
C-H,CC(=O)OCSC[CH]N + [H],3.838
C-C,[CH3] + NCCSCO[C]=O,4.086
C-H,CC(=O)OCS[CH]CN + [H],4.106
C-H,CC(=O)O[CH]SCCN + [H],4.147
C-O,C[C]=O + NCCSC[O],4.191
C-H,[CH2]C(=O)OCSCCN + [H],4.271
N-H,CC(=O)OCSCC[NH] + [H],4.361

**COC(C)(OC)C1CO1**

bond,radicals formed,bond dissociation enthalpy (eV)
C-O,[CH3] + COC(C)([O])C1CO1,3.611
C-C,CO[C](OC)C1CO1 + [CH3],3.787
C-O,C[O] + CO[C](C)C1CO1,3.815
C-C,CO[C](C)OC + [CH]1CO1,4.009
C-H,[CH2]OC(C)(OC)C1CO1 + [H],4.180
C-H,[CH2]C(OC)(OC)C1CO1 + [H],4.478
C-H,COC(C)(OC)[C]1CO1 + [H],4.497
C-H,COC(C)(OC)C1[CH]O1 + [H],4.512